## Reaction enthalpies from bond strengths, calculated (isolated molecules, 298.15 K, bond dissociation enthalpies in kJ/mol, machine-learned potential, ±2 kJ/mol)

Fc1ccn[nH]1 + N → Nc1ccn[nH]1 + F
Broken: C-F in Fc1ccn[nH]1 535.6, N-H in N 448.6
Formed: C-N in Nc1ccn[nH]1 454.4, F-H in F 570.3
ΔH = 984.2 - 1024.7 = -40.5 kJ/mol

N#Cc1cc(F)n[nH]1 + C → CC#N + Fc1cc[nH]n1
Broken: C-C in N#Cc1cc(F)n[nH]1 572.1, C-H in C 438.0
Formed: C-C in CC#N 511.7, C-H in Fc1cc[nH]n1 500.3
ΔH = 1010.1 - 1012.0 = -1.9 kJ/mol

NC(=O)c1cc[nH]n1 + ClCl → NC(=O)Cl + Clc1cc[nH]n1
Broken: C-C in NC(=O)c1cc[nH]n1 454.2, Cl-Cl in ClCl 242.0
Formed: C-Cl in NC(=O)Cl 353.2, C-Cl in Clc1cc[nH]n1 417.2
ΔH = 696.2 - 770.4 = -74.2 kJ/mol

NCc1cc(O)n[nH]1 + Cl → NCc1[nH]nc(O)c1Cl + [H][H]
Broken: C-H in NCc1cc(O)n[nH]1 509.0, Cl-H in Cl 431.1
Formed: C-Cl in NCc1[nH]nc(O)c1Cl 427.8, H-H in [H][H] 435.4
ΔH = 940.1 - 863.2 = 76.9 kJ/mol